# Electron affinities of radicals, computed (isolated molecules, 298.15 K, ±0.5 kcal/mol)

radical: anion, electron affinity (kcal/mol)
- C#CCCC#CC([CH2])=O: C#CCCC#CC([CH2-])=O, 49.9
- [C]#CCCC#CC(C)=O: [C-]#CCCC#CC(C)=O, 74.4